Calculated bond dissociation enthalpy by substituent (gas phase, 298.15 K, from a machine-learned potential, ±0.018 eV)

| substituent | molecule | product | bond dissociation enthalpy (eV) |
| --- | --- | --- | --- |
| 4-aminophenyl | Nc1ccc(C2CO2)cc1 | Nc1ccc(C2[CH]O2)cc1 + [H] | 4.468 |
| 2-thienyl | c1csc(C2CO2)c1 | [CH]1OC1c1cccs1 + [H] | 4.487 |
| silyl | [SiH3]C1CO1 | [SiH3]C1[CH]O1 + [H] | 4.496 |
| dihydroxyboryl | OB(O)C1CO1 | OB(O)C1[CH]O1 + [H] | 4.502 |
| cyclobutyl | C1CC(C2CO2)C1 | [CH]1OC1C1CCC1 + [H] | 4.504 |
| 4-nitrophenyl | O=[N+]([O-])c1ccc(C2CO2)cc1 | O=[N+]([O-])c1ccc(C2[CH]O2)cc1 + [H] | 4.508 |
| propargyl | C#CCC1CO1 | C#CCC1[CH]O1 + [H] | 4.518 |
| bromo | BrC1CO1 | BrC1[CH]O1 + [H] | 4.523 |
| fluoro | FC1CO1 | FC1[CH]O1 + [H] | 4.526 |
| difluoromethyl | FC(F)C1CO1 | FC(F)C1[CH]O1 + [H] | 4.530 |
| trifluoromethyl | FC(F)(F)C1CO1 | FC(F)(F)C1[CH]O1 + [H] | 4.565 |
| nitro | O=[N+]([O-])C1CO1 | O=[N+]([O-])C1[CH]O1 + [H] | 4.573 |